**Reaction thermochemistry (computed, gas phase, 298.15 K, ±0.7 kcal/mol)**

{"reaction": "CC#CC1COC(=O)C1 + ClCl = CC#CC1COC(=O)C1Cl + Cl", "type": "chlorination of a saturated carbon", "heat_of_reaction_kcal_per_mol": -25.1}
{"reaction": "CC#CC1COC(=O)C1 + ClCl = CC#CC1(Cl)COC(=O)C1 + Cl", "type": "chlorination of a saturated carbon", "heat_of_reaction_kcal_per_mol": -27.4}
{"reaction": "CC#CC1COC(=O)C1 + [H][H] = CC=CC1COC(=O)C1", "type": "hydrogenation of the C#C bond to C=C", "heat_of_reaction_kcal_per_mol": -39.6}
{"reaction": "CC#CC1COC(=O)C1 + C = C#CC1COC(=O)C1 + CC", "type": "exchange of groups with methane", "heat_of_reaction_kcal_per_mol": 7.4}
{"reaction": "CC#CC1COC(=O)C1B(O)O + ClCl = CC#CC1COC(=O)C1(Cl)B(O)O + Cl", "type": "chlorination of a saturated carbon", "heat_of_reaction_kcal_per_mol": -25.3}
{"reaction": "CC#CC1COC(=O)C1B(O)O + C = C#CC1COC(=O)C1B(O)O + CC", "type": "exchange of groups with methane", "heat_of_reaction_kcal_per_mol": 7.4}
{"reaction": "CC#CC1COC(=O)C1B(O)O + [H][H] = CC=CC1COC(=O)C1B(O)O", "type": "hydrogenation of the C#C bond to C=C", "heat_of_reaction_kcal_per_mol": -39.9}
{"reaction": "CC#CC1COC(=O)C1B(O)O + ClCl = CC#CC1(Cl)COC(=O)C1B(O)O + Cl", "type": "chlorination of a saturated carbon", "heat_of_reaction_kcal_per_mol": -27.6}
{"reaction": "CC#CC1COC(=O)C1C#N + O = CC#CC1COC(=O)C1C(N)=O", "type": "addition of water to the C≡N bond", "heat_of_reaction_kcal_per_mol": -24.2}
{"reaction": "CC#CC1COC(=O)C1C#N + ClCl = CC#CC1C(Cl)OC(=O)C1C#N + Cl", "type": "chlorination of a saturated carbon", "heat_of_reaction_kcal_per_mol": -28.3}
{"reaction": "CC#CC1COC(=O)C1C#N + ClCl = CC#CC1COC(=O)C1(Cl)C#N + Cl", "type": "chlorination of a saturated carbon", "heat_of_reaction_kcal_per_mol": -21.5}
{"reaction": "CC#CC1COC(=O)C1C#N + C = C#CC + CC1COC(=O)C1C#N", "type": "exchange of groups with methane", "heat_of_reaction_kcal_per_mol": 3.8}
{"reaction": "CC#CC1COC(=O)C1F + ClCl = CC#CC1(Cl)COC(=O)C1F + Cl", "type": "chlorination of a saturated carbon", "heat_of_reaction_kcal_per_mol": -25.9}
{"reaction": "CC#CC1COC(=O)C1F + C = C#CC + CC1COC(=O)C1F", "type": "exchange of groups with methane", "heat_of_reaction_kcal_per_mol": 4.1}
{"reaction": "CC#CC1COC(=O)C1F + [H][H] = CC=CC1COC(=O)C1F", "type": "hydrogenation of the C#C bond to C=C", "heat_of_reaction_kcal_per_mol": -40.1}
{"reaction": "CC#CC1COC(=O)C1F + ClCl = CC#CC1COC(=O)C1(F)Cl + Cl", "type": "chlorination of a saturated carbon", "heat_of_reaction_kcal_per_mol": -28.5}